**Geometry (calculated, isolated molecules, Å, at the energy minimum)**

24
C12H10FN
N 3.70 -1.86 3.63
C 2.34 -1.08 1.56
C 1.64 -1.42 -0.71
C 0.83 0.49 0.52
C 2.38 -1.83 0.39
C -1.18 0.61 -1.86
H 1.67 -1.99 -1.62
C 0.84 -0.27 -0.65
F -1.78 2.99 -0.21
C -2.10 0.71 -0.71
C -2.75 2.04 -0.50
H 0.60 0.06 -2.79
H -1.96 -1.30 -0.09
C -2.39 -0.33 0.08
C 1.57 0.09 1.63
H 2.98 -2.72 0.34
H -3.44 2.01 0.34
H 0.25 1.40 0.57
H -3.27 2.38 -1.40
C 0.08 0.14 -1.84
H 1.56 0.67 2.53
H -3.08 -0.22 0.91
C 3.09 -1.50 2.71
H -1.58 0.94 -2.81
SMILES: C=C(/C=C\c1ccc(C#N)cc1)CF